Enthalpies of isomers, computed (isolated molecules, 298.15 K, from a machine-learned potential, ±0.2 kcal/mol)

**C6H12N2**

isomer: ΔH relative to the lowest isomer listed (kcal/mol)
NC[C@H]1N[C@@H]1C1CC1: 0.0
NC[C@H]1N[C@H]1C1CC1: 1.7

**C12H14O3**

CC(=O)C/C=C\OCOc1ccccc1: 0.0
CC(=O)C/C=C/OCOc1ccccc1: 1.9

**C14H20BClN4O3S**

CNc1ccnc(S)c1NC(=O)[C@]12CC[C@H]1[C@H](B(O)O)NC[C@H]2Cl: 0.0
CNc1ccnc(S)c1NC(=O)[C@]12CC[C@H]1[C@H](B(O)O)NC[C@@H]2Cl: 0.4
CNc1ccnc(S)c1NC(=O)[C@]12CC[C@H]1[C@@H](B(O)O)NC[C@@H]2Cl: 0.6
CNc1ccnc(S)c1NC(=O)[C@]12CC[C@H]1[C@@H](B(O)O)NC[C@H]2Cl: 2.8